Conformers of O=C(Oc1ccccc1)/C(=N/[C@@H]1CC[C@H](/C=N\O)C1)c1nnon1, calculated (gas phase, atoms numbered as in the SMILES, hydrogens last, ±0.004 eV)

conformer  shape                                                                                                ΔE (eV)
1          O1-C2-O3-C4 -2°; C2-O3-C4-C5 62°; O1-C2-C10-N11 161°; C10-N11-C12-C13 -142°; C14-C15-C16-N17 145°    0.000
2          O1-C2-O3-C4 -3°; C2-O3-C4-C5 -123°; O1-C2-C10-N11 -27°; C10-N11-C12-C13 -146°; C14-C15-C16-N17 123°  0.004
3          O1-C2-O3-C4 -3°; C2-O3-C4-C5 129°; O1-C2-C10-N11 -16°; C10-N11-C12-C13 -136°; C14-C15-C16-N17 156°   0.035
4          O1-C2-O3-C4 4°; C2-O3-C4-C5 70°; O1-C2-C10-N11 76°; C10-N11-C12-C13 -165°; C14-C15-C16-N17 94°       0.053
5          O1-C2-O3-C4 -6°; C2-O3-C4-C5 -71°; O1-C2-C10-N11 -59°; C10-N11-C12-C13 -86°; C14-C15-C16-N17 116°    0.074